## Computed dissociation curves (isolated molecules, molecules kept rigid in the shapes that they have in contact, zero with the same shapes far apart, machine-learned potential, ±0.1 kcal/mol)

### CC(=S)CF and C#C, S···C

| distance (Å) | energy (kcal/mol) |
| --- | --- |
| 3.55 | -1.7 |
| 3.75 | -2.8 |
| 3.95 | -3.0 |
| 4.15 | -2.9 |
| 4.35 | -2.5 |
| 4.65 | -2.0 |
| 4.95 | -1.5 |
| 5.45 | -0.9 |
| 5.95 | -0.5 |
| 6.95 | -0.2 |
| 7.95 | -0.1 |
| 9.95 | 0.0 |

### CO and CNC(C)=O, H···O

| distance (Å) | energy (kcal/mol) |
| --- | --- |
| 1.45 | -3.1 |
| 1.65 | -7.6 |
| 1.85 | -8.6 |
| 2.05 | -8.1 |
| 2.25 | -7.1 |
| 2.55 | -5.5 |
| 2.85 | -4.1 |
| 3.35 | -2.6 |
| 3.85 | -1.7 |
| 4.85 | -0.8 |
| 5.85 | -0.4 |
| 7.85 | -0.2 |

### c1ccncc1 and C1CCOC1, C···C

| distance (Å) | energy (kcal/mol) |
| --- | --- |
| 3.08 | -1.7 |
| 3.28 | -3.5 |
| 3.48 | -3.9 |
| 3.68 | -3.7 |
| 3.88 | -3.2 |
| 4.18 | -2.4 |
| 4.48 | -1.8 |
| 4.98 | -1.1 |
| 5.48 | -0.6 |
| 6.48 | -0.3 |
| 7.48 | -0.1 |
| 9.48 | 0.0 |

### C=C=CC and C#C, C···C

| distance (Å) | energy (kcal/mol) |
| --- | --- |
| 3.12 | -0.9 |
| 3.32 | -2.0 |
| 3.52 | -2.2 |
| 3.72 | -2.1 |
| 3.92 | -1.8 |
| 4.22 | -1.4 |
| 4.52 | -1.0 |
| 5.02 | -0.6 |
| 5.52 | -0.4 |
| 6.52 | -0.2 |
| 7.52 | -0.1 |
| 9.52 | 0.0 |

### P/C=C/S and CN(C)C, S···N

| distance (Å) | energy (kcal/mol) |
| --- | --- |
| 2.94 | -3.1 |
| 3.14 | -5.9 |
| 3.34 | -6.6 |
| 3.54 | -6.2 |
| 3.74 | -5.5 |
| 4.04 | -4.2 |
| 4.34 | -3.1 |
| 4.84 | -1.9 |
| 5.34 | -1.2 |
| 6.34 | -0.5 |
| 7.34 | -0.2 |
| 9.34 | -0.1 |

### CNC and CCl, C···Cl

| distance (Å) | energy (kcal/mol) |
| --- | --- |
| 3.52 | -2.1 |
| 3.72 | -3.6 |
| 3.92 | -4.0 |
| 4.12 | -3.8 |
| 4.32 | -3.4 |
| 4.62 | -2.6 |
| 4.92 | -2.0 |
| 5.42 | -1.2 |
| 5.92 | -0.7 |
| 6.92 | -0.3 |
| 7.92 | -0.2 |
| 9.92 | -0.1 |